Conformers, calculated (isolated molecules, atoms numbered as in the SMILES, hydrogens last, ±0.004 eV)

Cc1ccnc([C@H](Nc2nnn([C@H](CO)N(C)C)n2)B(O)O)c1

conformer	shape	relative energy (eV)
1	N5-C6-C7-N8 -166°; C6-C7-N8-C9 173°; C7-N8-C9-N10 -174°; N11-N12-C13-C14 -143°; N12-C13-C14-O15 52°; hydrogen bond O15-H···O22 2.21 Å; hydrogen bond O21-H···N5 2.07 Å	0.000
2	N5-C6-C7-N8 -84°; C6-C7-N8-C9 -66°; C7-N8-C9-N10 159°; N11-N12-C13-C14 -115°; N12-C13-C14-O15 -78°; hydrogen bond O15-H···N16 2.15 Å	0.185
3	N5-C6-C7-N8 -164°; C6-C7-N8-C9 170°; C7-N8-C9-N10 -168°; N11-N12-C13-C14 -128°; N12-C13-C14-O15 62°; hydrogen bond O21-H···N5 2.19 Å	0.187
4	N5-C6-C7-N8 -145°; C6-C7-N8-C9 171°; C7-N8-C9-N10 -161°; N11-N12-C13-C14 -128°; N12-C13-C14-O15 177°	0.253
5	N5-C6-C7-N8 91°; C6-C7-N8-C9 148°; C7-N8-C9-N10 -161°; N11-N12-C13-C14 -124°; N12-C13-C14-O15 151°; hydrogen bond O21-H···N19 2.01 Å; hydrogen bond O22-H···N5 1.89 Å	0.293

Cc1ccnc([C@H](Nc2nnn([C@@H](CO)N(C)C)n2)B(O)O)c1

conformer	shape	relative energy (eV)
1	N5-C6-C7-N8 -64°; C6-C7-N8-C9 -66°; C7-N8-C9-N10 159°; N11-N12-C13-C14 -21°; N12-C13-C14-O15 -57°; hydrogen bond O15-H···N11 2.29 Å	0.000
2	N5-C6-C7-N8 76°; C6-C7-N8-C9 165°; C7-N8-C9-N10 168°; N11-N12-C13-C14 -35°; N12-C13-C14-O15 -177°; hydrogen bond O15-H···N16 2.24 Å; hydrogen bond O21-H···N19 2.18 Å; hydrogen bond O22-H···N5 1.95 Å	0.011
3	N5-C6-C7-N8 17°; C6-C7-N8-C9 -163°; C7-N8-C9-N10 -17°; N11-N12-C13-C14 -35°; N12-C13-C14-O15 -178°; hydrogen bond O15-H···N16 2.22 Å	0.058
4	N5-C6-C7-N8 -83°; C6-C7-N8-C9 -63°; C7-N8-C9-N10 -32°; N11-N12-C13-C14 -25°; N12-C13-C14-O15 -56°	0.108
5	N5-C6-C7-N8 -152°; C6-C7-N8-C9 65°; C7-N8-C9-N10 172°; N11-N12-C13-C14 149°; N12-C13-C14-O15 -51°; hydrogen bond O15-H···N19 2.28 Å	0.139

Cc1ccnc(/C=C(\c2ncon2)P(C)C)c1

conformer	shape	relative energy (eV)
1	N5-C6-C7-C8 -3°; C7-C8-C9-N10 -82°; C7-C8-P14-C15 139°	0.000
2	N5-C6-C7-C8 -13°; C7-C8-C9-N10 105°; C7-C8-P14-C15 -112°	0.010
3	N5-C6-C7-C8 -149°; C7-C8-C9-N10 -116°; C7-C8-P14-C15 111°	0.026
4	N5-C6-C7-C8 149°; C7-C8-C9-N10 114°; C7-C8-P14-C15 145°	0.028
5	N5-C6-C7-C8 -149°; C7-C8-C9-N10 -100°; C7-C8-P14-C15 144°	0.036

Cc1ccnc(/C=N\O)c1

conformer	shape	relative energy (eV)
1	N5-C6-C7-N8 0°; C7-N8-O9-H17 0°; hydrogen bond O9-H···N5 1.74 Å	0.000
2	N5-C6-C7-N8 180°; C7-N8-O9-H17 180°	0.064
3	N5-C6-C7-N8 22°; C7-N8-O9-H17 178°	0.277